**Reaction energies, computed (isolated molecules, 298.15 K, machine-learned potential, ±3 kJ/mol)**

reaction: ΔH (kJ/mol), ΔG (kJ/mol), log10 K
NC(=O)c1cccnc1OO + ClCl (chlorine) → NC(=O)c1ccc(Cl)nc1OO + Cl (hydrogen chloride): -123, -121, 21.2
NC(=O)c1cccnc1OO + C (methane) → Cc1cccnc1OO + NC=O (formamide): 33, 22, -3.8
NC(=O)c1cccnc1OO + O[N+](=O)[O-] (nitric acid) → NC(=O)c1cc([N+](=O)[O-])cnc1OO + O (water): -110, -104, 18.3
NC(=O)c1cccnc1OO + CSC (dimethyl sulfide) → NC(=O)c1cccnc1O + CS(C)=O (dimethyl sulfoxide): -210, -209, 36.6